Bond strengths, calculated (gas phase, 298.15 K, ±0.02 eV):

**N#CCNC(=O)C(N)C1CC1**

bond: radicals formed; bond dissociation enthalpy (eV)
C-N: N#CCNC(=O)[CH]C1CC1 + [NH2]; 3.480
C-C: N#CCN[C]=O + N[CH]C1CC1; 3.663
C-H: N#CCNC(=O)[C](N)C1CC1 + [H]; 3.673
C-H: N#C[CH]NC(=O)C(N)C1CC1 + [H]; 3.713
C-C: N#CCNC(=O)[CH]N + [CH]1CC1; 3.771
C-N: [CH2]C#N + [NH]C(=O)C(N)C1CC1; 3.827
C-N: N#CC[NH] + NC([C]=O)C1CC1; 4.314
N-H: N#CCNC(=O)C([NH])C1CC1 + [H]; 4.396
C-H: N#CCNC(=O)C(N)[C]1CC1 + [H]; 4.618
C-H: N#CCNC(=O)C(N)C1[CH]C1 + [H]; 4.731
C-C: [C]#N + [CH2]NC(=O)C(N)C1CC1; 4.780
N-H: N#CC[N]C(=O)C(N)C1CC1 + [H]; 4.821

**N#CCNC(=O)C(N)C=O**

C-C: N#CCN[C]=O + N[CH]C=O; 2.931
C-H: N#CCNC(=O)[C](N)C=O + [H]; 3.110
C-C: N#CCNC(=O)[CH]N + [CH]=O; 3.121
C-N: N#CCNC(=O)[CH]C=O + [NH2]; 3.467
C-H: N#C[CH]NC(=O)C(N)C=O + [H]; 3.675
C-N: [CH2]C#N + [NH]C(=O)C(N)C=O; 3.922
C-H: N#CCNC(=O)C(N)[C]=O + [H]; 4.062
C-N: N#CC[NH] + NC([C]=O)C=O; 4.408
N-H: N#CCNC(=O)C([NH])C=O + [H]; 4.448
C-C: [C]#N + [CH2]NC(=O)C(N)C=O; 4.750
N-H: N#CC[N]C(=O)C(N)C=O + [H]; 4.871

**N#CCNC(=O)C(N)CN**

C-C: N#CCNC(=O)[CH]N + [CH2]N; 3.185
C-H: N#CCNC(=O)[C](N)CN + [H]; 3.605
C-H: N#C[CH]NC(=O)C(N)CN + [H]; 3.649
C-N: N#CCNC(=O)[CH]CN + [NH2]; 3.686
C-C: N#CCN[C]=O + N[CH]CN; 3.729
C-N: [CH2]C(N)C(=O)NCC#N + [NH2]; 3.877
C-N: [CH2]C#N + [NH]C(=O)C(N)CN; 3.888
C-H: N#CCNC(=O)C(N)[CH]N + [H]; 4.086
C-N: N#CC[NH] + NCC(N)[C]=O; 4.341
N-H: N#CCNC(=O)C(N)C[NH] + [H]; 4.383
N-H: N#CCNC(=O)C([NH])CN + [H]; 4.457
C-C: [C]#N + [CH2]NC(=O)C(N)CN; 4.771
N-H: N#CC[N]C(=O)C(N)CN + [H]; 4.902